Conformers (computed, isolated molecules, atoms numbered as in the SMILES, hydrogens last, ±0.4 kJ/mol)

**C[C@@H]([C@@H]1CNCO[C@@H]1CO[C@H]1CCC[C@@H]2C[C@H](O)C[C@H]21)S(N)(=O)=O**

| conformer | shape | energy above the lowest (kJ/mol) |
| --- | --- | --- |
| 1 | C1-C2-C3-C4 -43°; O7-C8-C9-O10 -82°; C8-C9-O10-C11 -174°; C9-O10-C11-C12 146°; C16-C17-O18-H49 -179° | 0.00 |
| 2 | C1-C2-C3-C4 35°; O7-C8-C9-O10 -69°; C8-C9-O10-C11 82°; C9-O10-C11-C12 61°; C16-C17-O18-H49 178° | 4.55 |
| 3 | C1-C2-C3-C4 -179°; O7-C8-C9-O10 -68°; C8-C9-O10-C11 171°; C9-O10-C11-C12 91°; C16-C17-O18-H49 -59°; C2 on C3 equatorial; C9 on C8 axial; O10 on C11 axial; C16 on C15 equatorial; C19 on C20 equatorial | 10.41 |
| 4 | C1-C2-C3-C4 -164°; O7-C8-C9-O10 -81°; C8-C9-O10-C11 159°; C9-O10-C11-C12 65°; C16-C17-O18-H49 -180°; hydrogen bond N22-H···O10 2.05 Å | 10.41 |
| 5 | C1-C2-C3-C4 56°; O7-C8-C9-O10 156°; C8-C9-O10-C11 85°; C9-O10-C11-C12 73°; C16-C17-O18-H49 -180° | 14.58 |

**C[C@@H]([C@H]1CNCO[C@@H]1CO[C@@H]1CCC[C@H]2C[C@H](O)C[C@H]21)S(N)(=O)=O**

| conformer | shape | energy above the lowest (kJ/mol) |
| --- | --- | --- |
| 1 | C1-C2-C3-C4 -71°; O7-C8-C9-O10 48°; C8-C9-O10-C11 48°; C9-O10-C11-C12 176°; C16-C17-O18-H49 46°; C2 on C3 axial; C9 on C8 axial; O10 on C11 axial; C16 on C15 equatorial; C19 on C20 axial; hydrogen bond N22-H···O18 1.93 Å | 0.00 |
| 2 | C1-C2-C3-C4 61°; O7-C8-C9-O10 167°; C8-C9-O10-C11 -170°; C9-O10-C11-C12 -69°; C16-C17-O18-H49 179°; C2 on C3 axial; C9 on C8 axial; O10 on C11 axial; C16 on C15 equatorial; C19 on C20 axial; hydrogen bond N5-H···O24 2.05 Å; hydrogen bond N22-H···O7 1.91 Å | 1.92 |
| 3 | C1-C2-C3-C4 -87°; O7-C8-C9-O10 164°; C8-C9-O10-C11 176°; C9-O10-C11-C12 -73°; C16-C17-O18-H49 179°; C2 on C3 axial; C9 on C8 axial; O10 on C11 axial; C16 on C15 equatorial; C19 on C20 axial; hydrogen bond N22-H···O10 2.14 Å | 4.28 |
| 4 | C1-C2-C3-C4 160°; O7-C8-C9-O10 66°; C8-C9-O10-C11 -97°; C9-O10-C11-C12 -82°; C16-C17-O18-H49 -57°; C2 on C3 axial; C9 on C8 axial; O10 on C11 axial; C16 on C15 equatorial; C19 on C20 axial; hydrogen bond N5-H···O24 2.27 Å | 21.25 |
| 5 | C1-C2-C3-C4 -88°; O7-C8-C9-O10 54°; C8-C9-O10-C11 -169°; C9-O10-C11-C12 -66°; C16-C17-O18-H49 56°; C2 on C3 axial; C9 on C8 axial; O10 on C11 axial; C16 on C15 equatorial; C19 on C20 axial | 24.70 |

**C[C@@H]([C@@H]1CO[C@@H]2CCS[C@H]2C1)N1CCC[C@@H]2CCCC[C@@H]2C1**

| conformer | shape | energy above the lowest (kJ/mol) |
| --- | --- | --- |
| 1 | C1-C2-C3-C4 -57°; C1-C2-N12-C13 72° | 0.00 |
| 2 | C1-C2-C3-C4 -160°; C1-C2-N12-C13 -43°; C2 on C3 axial; C7 on C6 equatorial; S9 on C10 equatorial; C15 on C16 axial; C22 on C21 equatorial | 0.98 |
| 3 | C1-C2-C3-C4 -60°; C1-C2-N12-C13 -63° | 2.03 |
| 4 | C1-C2-C3-C4 -179°; C1-C2-N12-C13 83° | 11.61 |
| 5 | C1-C2-C3-C4 57°; C1-C2-N12-C13 81° | 16.17 |

**C[C@@H]([C@@H]1CO[C@H]2CCS[C@@H]2C1)N1CCC[C@@H]2CCCC[C@@H]2C1**

| conformer | shape | energy above the lowest (kJ/mol) |
| --- | --- | --- |
| 1 | C1-C2-C3-C4 -58°; C1-C2-N12-C13 71°; C2 on C3 equatorial; C7 on C6 equatorial; S9 on C10 equatorial; C15 on C16 axial; C22 on C21 equatorial | 0.00 |
| 2 | C1-C2-C3-C4 -53°; C1-C2-N12-C13 78°; C2 on C3 equatorial; C7 on C6 equatorial; S9 on C10 equatorial; C15 on C16 equatorial; C22 on C21 axial | 5.45 |
| 3 | C1-C2-C3-C4 -50°; C1-C2-N12-C13 79°; C2 on C3 equatorial; C7 on C6 equatorial; S9 on C10 equatorial; C15 on C16 equatorial; C22 on C21 axial | 7.07 |
| 4 | C1-C2-C3-C4 -159°; C1-C2-N12-C13 93°; C2 on C3 equatorial; C7 on C6 equatorial; S9 on C10 equatorial; C15 on C16 equatorial; C22 on C21 axial | 10.90 |
| 5 | C1-C2-C3-C4 -51°; C1-C2-N12-C13 79°; C2 on C3 equatorial; C7 on C6 equatorial; S9 on C10 equatorial; C15 on C16 axial; C22 on C21 equatorial | 12.81 |